## Geometry, calculated (isolated molecules, Å, at the energy minimum)

### CO/C=N\OC(=O)CC(F)F, C5H7F2NO3

18
CO/C=N\OC(=O)CC(F)F
C -1.68 -1.46 0.40
O 0.61 -0.72 -1.24
H 2.46 1.07 -1.63
O -1.78 -0.14 0.45
C 2.25 0.10 0.32
H -3.86 -0.03 0.57
C -3.03 0.38 -0.01
C 2.47 1.30 -0.57
C 1.02 -0.65 -0.11
H 3.10 -0.56 0.22
H 2.17 0.42 1.35
N -0.62 -2.13 0.63
O 0.46 -1.26 0.96
F 3.66 1.88 -0.26
H -2.98 1.45 0.13
H -3.17 0.15 -1.07
H -2.57 -2.04 0.17
F 1.51 2.23 -0.32

Rotational constants (GHz): 2.055, 0.589, 0.502

### O=C(Cc1ccco1)/N=C/C(F)F, C8H7F2NO2

20
O=C(Cc1ccco1)/N=C/C(F)F
C -1.96 1.94 1.04
C 0.83 -1.15 -0.49
C -0.51 0.35 -1.96
H -2.82 1.28 1.10
F -2.38 3.22 0.94
C 0.25 -0.96 -1.84
O 1.68 -0.17 -0.06
F -1.24 1.84 2.19
H -0.46 -1.76 -2.03
C 2.07 -0.50 1.20
H 2.75 0.18 1.68
H 1.01 -0.96 -2.62
N -1.35 0.63 -0.86
O -0.47 1.07 -2.93
C 0.68 -2.09 0.48
H -0.19 2.25 -0.26
H 0.06 -2.96 0.42
C -1.06 1.61 -0.12
C 1.49 -1.66 1.58
H 1.62 -2.16 2.53

Rotational constants (GHz): 1.023, 0.598, 0.422

### O=C(Cc1ccco1)/N=C\C(F)F, C8H7F2NO2

20
O=C(Cc1ccco1)/N=C\C(F)F
O 1.04 0.15 -0.91
C -0.76 0.23 2.01
O -1.53 2.53 0.27
H -1.07 1.54 -2.00
H 1.64 -3.00 -1.53
C -0.13 -1.61 -1.61
H -0.97 -0.49 2.81
H -2.20 0.24 -1.58
C -1.44 1.35 0.07
H 2.90 -0.74 -0.67
C -1.27 0.73 -1.30
C -0.19 -0.29 -1.32
C 0.56 0.93 2.13
F 1.54 -0.01 2.18
C 1.88 -0.92 -0.97
H -0.96 -2.22 -1.95
N -1.62 0.40 1.10
C 1.22 -2.02 -1.39
F 0.59 1.59 3.32
H 0.78 1.63 1.33

Rotational constants (GHz): 1.121, 0.692, 0.499

### N#COc1occ(S(=O)(=O)N[C@@H]2CC[C@@H](Cl)S2)c1F, C9H8ClFN2O4S2

27
N#COc1occ(S(=O)(=O)N[C@@H]2CC[C@@H](Cl)S2)c1F
S 0.38 -2.24 0.79
N 1.07 -0.19 -0.79
C -1.55 2.47 -0.40
C -0.95 1.53 -1.17
H 1.85 -0.23 2.50
O 1.37 2.23 -0.46
O 1.05 1.27 -2.74
H -1.16 3.24 0.23
C 1.98 -2.74 1.48
C 2.12 -0.32 1.45
C -2.02 0.79 -1.78
H 0.03 0.12 1.01
O -2.90 2.39 -0.50
H 2.64 0.59 1.14
H 2.29 -3.67 1.01
H 3.26 -1.63 0.18
C -3.16 1.36 -1.34
S 0.77 1.30 -1.35
C -5.16 0.54 -0.68
C 2.93 -1.58 1.22
H 3.80 -1.65 1.87
H 0.82 -0.92 -1.45
F -1.90 -0.24 -2.59
Cl 1.86 -3.09 3.24
N -5.82 0.04 0.13
C 0.85 -0.49 0.63
O -4.47 1.11 -1.64

Rotational constants (GHz): 0.428, 0.170, 0.138

### N#COc1occ(S(=O)(=O)N[C@@H]2CC[C@H](Cl)S2)c1F, C9H8ClFN2O4S2

27
N#COc1occ(S(=O)(=O)N[C@@H]2CC[C@H](Cl)S2)c1F
S -0.88 -0.40 -0.69
C 0.49 1.26 1.74
N 1.61 -0.82 0.47
H -1.14 0.73 3.17
C 0.40 -1.51 0.06
O 1.11 -0.91 2.89
C 0.73 -2.56 -1.00
H 1.02 -3.50 -0.52
C -0.63 3.04 1.06
O -1.12 4.20 0.53
H -0.27 -3.29 -2.80
C -0.69 1.35 2.41
H -1.30 -3.21 -1.37
S 1.65 -0.04 1.90
H -1.93 -1.24 -2.65
C 0.52 2.38 0.86
H 1.57 -2.22 -1.60
C -2.07 4.03 -0.36
O 2.94 0.54 2.00
H 2.11 -0.32 -0.25
O -1.38 2.44 2.01
N -2.91 3.94 -1.15
F 1.47 2.67 -0.01
C -0.49 -2.72 -1.90
C -0.93 -1.30 -2.24
H -0.03 -1.95 0.95
Cl 0.15 -0.60 -3.50

Rotational constants (GHz): 0.345, 0.266, 0.182

### C=C(C)CSCS(C)(=O)=O, C6H12O2S2

22
C=C(C)CSCS(C)(=O)=O
H -0.06 3.36 -0.29
C -0.90 0.35 1.19
O -1.29 -0.76 -1.73
H -0.06 2.35 3.04
O 0.77 -1.26 -3.03
H -0.68 -3.21 -0.50
S 0.35 -0.98 1.15
C -0.20 -3.10 -1.47
C 0.54 2.24 2.13
H 1.16 0.29 -0.73
H -1.34 0.25 2.19
H 1.97 -1.28 -0.55
H 0.78 -3.58 -1.48
C 1.02 -0.77 -0.49
H -0.82 -3.49 -2.26
H 1.35 1.56 2.37
H -1.10 1.96 -0.93
H 0.96 3.22 1.88
C -0.29 1.71 1.01
S 0.00 -1.38 -1.82
C -0.49 2.38 -0.13
H -1.65 0.14 0.44

Rotational constants (GHz): 1.822, 0.624, 0.547